# Reaction energies, calculated (gas phase, 298.15 K, ±3 kJ/mol)

| reaction | type | reaction enthalpy (kJ/mol) | Gibbs energy of reaction (kJ/mol) |
| --- | --- | --- | --- |
| ClN1C=CC=CC1 + Cl (hydrogen chloride) = ClC1CC=CN(Cl)C1 | addition of hydrogen chloride to the C=C bond | -57.5 | -12.2 |
| ClN1C=CC=CC1 + BrBr (bromine) = ClN1C=CC(Br)C(Br)C1 | addition of bromine to the C=C bond | -114.7 | -66.7 |
| ClN1C=CC=CC1 + Br (hydrogen bromide) = ClN1C=CCC(Br)C1 | addition of hydrogen bromide to the C=C bond | -65.4 | -20.1 |
| ClN1C=CC=CC1 + O (water) = OC1C=CCN(Cl)C1 | addition of water to the C=C bond | -33.3 | 15.3 |
| ClN1C=CC=CC1 + Cl (hydrogen chloride) = ClC1CC=CCN1Cl | addition of hydrogen chloride to the C=C bond | -62.0 | -15.3 |
| ClN1C=CC=CC1 + Br (hydrogen bromide) = ClN1CC=CCC1Br | addition of hydrogen bromide to the C=C bond | -50.6 | -3.7 |
| ClN1C=CC=CC1 + ClCl (chlorine) = ClC1C=CC=CN1Cl + Cl (hydrogen chloride) | chlorination of a saturated carbon | -147.1 | -145.2 |
| ClN1C=CC=CC1 + O (water) = OC1CC=CN(Cl)C1 | addition of water to the C=C bond | -41.0 | 7.1 |
| CC(=O)Oc1ccc(C(=O)O)cn1 + CN (methylamine) = CNC(=O)c1ccc(OC(C)=O)nc1 + O (water) | condensation of the acid with methylamine | -25.9 | -23.6 |
| CC(=O)Oc1ccc(C(=O)O)cn1 = CC(=O)Oc1ccccn1 (2-acetoxypyridine) + O=C=O (carbon dioxide) | loss of carbon dioxide | -20.0 | -65.4 |
| CC(=O)Oc1ccc(C(=O)O)cn1 + C (methane) = CC(=O)Oc1ccc(C)cn1 + O=CO (formic acid) | exchange of groups with methane | 37.6 | 25.6 |
| CC(=O)Oc1ccc(C(=O)O)cn1 + O (water) = CC(=O)O (acetic acid) + O=C(O)c1ccc(O)nc1 | hydrolysis of the C(=O)-O bond | -35.0 | -39.5 |
| CC(=O)Oc1ccc(C(=O)O)cn1 + ClCl (chlorine) = CC(=O)Oc1ccc(C(=O)O)c(Cl)n1 + Cl (hydrogen chloride) | chlorination of the aromatic ring | -103.4 | -100.2 |
| CC(=O)Oc1ccc(C(=O)O)cn1 + O[N+](=O)[O-] (nitric acid) = CC(=O)Oc1ncc(C(=O)O)cc1[N+](=O)[O-] + O (water) | nitration of the aromatic ring with nitric acid | -99.0 | -90.7 |
| CC(=O)Oc1ccc(C(=O)O)cn1 + ClCl (chlorine) = CC(=O)Oc1ncc(C(=O)O)cc1Cl + Cl (hydrogen chloride) | chlorination of the aromatic ring | -112.5 | -110.1 |
| CC(=O)OCC=CC(=O)CCO + ClCl (chlorine) = O=C(C=CCOC(=O)CCl)CCO + Cl (hydrogen chloride) | chlorination of a saturated carbon | -90.5 | -85.7 |
| CC(=O)OCC=CC(=O)CCO = CC(=O)OCC=CC(=O)CC=O + [H][H] (hydrogen) | loss of hydrogen from the alcohol | 86.8 | 48.8 |
| CC(=O)OCC=CC(=O)CCO + C=CC=C (1,3-butadiene) = CC(=O)OCC1CC=CCC1C(=O)CCO | Diels-Alder reaction with 1,3-butadiene | -161.2 | -96.0 |
| CC(=O)OCC=CC(=O)CCO + O (water) = CC(=O)O (acetic acid) + O=C(C=CCO)CCO | hydrolysis of the C(=O)-O bond | 14.5 | 7.8 |
| CC(=O)OCC=CC(=O)CCO + ClCl (chlorine) = CC(=O)OCC=CC(=O)CC(O)Cl + Cl (hydrogen chloride) | chlorination of a saturated carbon | -139.3 | -134.5 |
| CC(=O)OCC=CC(=O)CCO + O (water) = CC(=O)OCC=CC(O)(O)CCO | hydration of the carbonyl group | -15.7 | 38.8 |
| CC(=O)OCC=CC(=O)CCO + O (water) = CC(=O)OCCC(O)C(=O)CCO | addition of water to the C=C bond | -45.7 | 4.3 |
| CC(=O)OCC=CC(=O)CCO + C#N (hydrogen cyanide) = CC(=O)OCC=CC(O)(C#N)CCO | addition of hydrogen cyanide to the carbonyl group | -33.6 | 14.1 |
| CS(=O)CC(=O)ON=CC(=O)O + C (methane) = CC(=O)ON=CC(=O)O + CS(C)=O (dimethyl sulfoxide) | exchange of groups with methane | 6.7 | -10.9 |
| CS(=O)CC(=O)ON=CC(=O)O + [H][H] (hydrogen) = CS(=O)CC(=O)ONCC(=O)O | hydrogenation of the C=N bond | -99.7 | -60.7 |
| CS(=O)CC(=O)ON=CC(=O)O + C (methane) = CC=NOC(=O)CS(C)=O + O=CO (formic acid) | exchange of groups with methane | 18.2 | 3.2 |
| CS(=O)CC(=O)ON=CC(=O)O + ClCl (chlorine) = O=C(O)C=NOC(=O)CS(=O)CCl + Cl (hydrogen chloride) | chlorination of a saturated carbon | -96.5 | -93.5 |
| CS(=O)CC(=O)ON=CC(=O)O = C=NOC(=O)CS(C)=O + O=C=O (carbon dioxide) | loss of carbon dioxide | -26.2 | -77.2 |
| CS(=O)CC(=O)ON=CC(=O)O + CN (methylamine) = CNC(=O)C=NOC(=O)CS(C)=O + O (water) | condensation of the acid with methylamine | -46.1 | -45.1 |
| CS(=O)CC(=O)ON=CC(=O)O + ClCl (chlorine) = CS(=O)C(Cl)C(=O)ON=CC(=O)O + Cl (hydrogen chloride) | chlorination of a saturated carbon | -87.4 | -88.8 |
| CS(=O)CC(=O)ON=CC(=O)O + CO (methanol) = COC(=O)C=NOC(=O)CS(C)=O + O (water) | esterification with methanol | -8.1 | -8.2 |